# Calculated proton affinities of Oc1c[nH]c2ccccc12 (gas phase, 298.15 K, from a machine-learned potential, ±0.02 eV)

| ion formed | atom | proton affinity (eV) |
| --- | --- | --- |
| [OH2+]c1c[nH]c2ccccc12 | O | 7.941 |